Enthalpies of homolysis, computed (isolated molecules, 298.15 K, from a machine-learned potential, ±0.02 eV)

C=CCC=NCC1CCC1:

bond: radicals formed, enthalpy of homolysis (eV)
- C-N: C=CCC=[N] + [CH2]C1CCC1, 3.250
- C-C: [CH2]C=C + [CH]=NCC1CCC1, 3.266
- C-H: C=C[CH]C=NCC1CCC1 + [H], 3.373
- C-C: [CH2]N=CCC=C + [CH]1CCC1, 3.452
- C-H: C=CCC=N[CH]C1CCC1 + [H], 3.723
- C-C: [CH]=C + [CH2]C=NCC1CCC1, 3.869
- C-H: C=CC[C]=NCC1CCC1 + [H], 4.217
- C-H: C=CCC=NC[C]1CCC1 + [H], 4.307
- C-H: C=CCC=NCC1[CH]CC1 + [H], 4.347
- C-H: C=CCC=NCC1C[CH]C1 + [H], 4.367
- C-H: C=[C]CC=NCC1CCC1 + [H], 4.706
- C-H: [CH]=CCC=NCC1CCC1 + [H], 4.823

C=CCC=NCCC(=O)O:

- C-C: [CH2]N=CCC=C + [CH2]C(=O)O, 3.284
- C-N: C=CCC=[N] + [CH2]CC(=O)O, 3.306
- C-C: [CH2]C=C + [CH]=NCCC(=O)O, 3.317
- C-H: C=C[CH]C=NCCC(=O)O + [H], 3.362
- C-H: C=CCC=N[CH]CC(=O)O + [H], 3.806
- C-C: [CH]=C + [CH2]C=NCCC(=O)O, 3.874
- C-C: [CH2]CN=CCC=C + O=[C]O, 4.091
- C-H: C=CCC=NC[CH]C(=O)O + [H], 4.167
- C-H: C=CC[C]=NCCC(=O)O + [H], 4.241
- C-H: C=[C]CC=NCCC(=O)O + [H], 4.702
- C-O: C=CCC=NCC[C]=O + [OH], 4.756
- O-H: C=CCC=NCCC([O])=O + [H], 4.758
- C-H: [CH]=CCC=NCCC(=O)O + [H], 4.842

C=CCC=NCN:

- C-N: C=CCC=[N] + [CH2]N, 3.066
- C-C: [CH2]C=C + [CH]=NCN, 3.254
- C-N: [CH2]N=CCC=C + [NH2], 3.336
- C-H: C=C[CH]C=NCN + [H], 3.360
- C-H: C=CCC=N[CH]N + [H], 3.398
- C-C: [CH]=C + [CH2]C=NCN, 3.867
- C-H: C=CC[C]=NCN + [H], 4.211
- N-H: C=CCC=NC[NH] + [H], 4.387
- C-H: C=[C]CC=NCN + [H], 4.703
- C-H: [CH]=CCC=NCN + [H], 4.825

C=CCC=NCNC(C)=O:

- C-N: C=CCC=[N] + [CH2]NC(C)=O, 3.056
- C-C: [CH2]C=C + [CH]=NCNC(C)=O, 3.370
- C-H: C=CCC=N[CH]NC(C)=O + [H], 3.465
- C-H: C=C[CH]C=NCNC(C)=O + [H], 3.508
- C-N: [CH2]N=CCC=C + CC([NH])=O, 3.718
- C-C: C=CCC=NCN[C]=O + [CH3], 3.847
- C-C: [CH]=C + [CH2]C=NCNC(C)=O, 3.884
- C-N: C=CCC=NC[NH] + C[C]=O, 4.182
- C-H: C=CC[C]=NCNC(C)=O + [H], 4.247
- C-H: [CH2]C(=O)NCN=CCC=C + [H], 4.266
- C-H: C=[C]CC=NCNC(C)=O + [H], 4.703
- N-H: C=CCC=NC[N]C(C)=O + [H], 4.710
- C-H: [CH]=CCC=NCNC(C)=O + [H], 4.827

C=CCC=NCO:

- C-N: C=CCC=[N] + [CH2]O, 3.238
- C-C: [CH2]C=C + [CH]=NCO, 3.290
- C-H: C=C[CH]C=NCO + [H], 3.362
- C-H: C=CCC=N[CH]O + [H], 3.426
- C-O: [CH2]N=CCC=C + [OH], 3.694
- C-C: [CH]=C + [CH2]C=NCO, 3.865
- C-H: C=CC[C]=NCO + [H], 4.252
- O-H: C=CCC=NC[O] + [H], 4.519
- C-H: C=[C]CC=NCO + [H], 4.702
- C-H: [CH]=CCC=NCO + [H], 4.826

C=CCCN=C:

- C-C: [CH2]C=C + [CH2]N=C, 2.733
- C-N: [CH2]CC=C + C=[N], 3.203
- C-H: C=CC[CH]N=C + [H], 3.710
- C-H: C=C[CH]CN=C + [H], 3.743
- C-H: [CH]=NCCC=C + [H], 4.214
- C-C: [CH]=C + [CH2]CN=C, 4.379
- C-H: C=[C]CCN=C + [H], 4.676
- C-H: [CH]=CCCN=C + [H], 4.826

C=CCN=Cc1ccc(N)cc1:

- C-N: [CH2]C=C + [N]=Cc1ccc(N)cc1, 2.683
- C-H: C=C[CH]N=Cc1ccc(N)cc1 + [H], 3.160
- C-C: [CH]=C + [CH2]N=Cc1ccc(N)cc1, 3.640
- N-H: C=CCN=Cc1ccc([NH])cc1 + [H], 3.917
- C-H: C=CCN=[C]c1ccc(N)cc1 + [H], 4.247
- C-N: C=CCN=Cc1cc[c]cc1 + [NH2], 4.557
- C-C: [CH]=NCC=C + Nc1cc[c]cc1, 4.687
- C-H: C=[C]CN=Cc1ccc(N)cc1 + [H], 4.713
- C-H: [CH]=CCN=Cc1ccc(N)cc1 + [H], 4.823
- C-H: C=CCN=Cc1[c]cc(N)cc1 + [H], 4.895
- C-H: C=CCN=Cc1c[c]c(N)cc1 + [H], 4.910

C=NCC:

- C-N: C=[N] + [CH2]C, 3.175
- C-C: [CH2]N=C + [CH3], 3.381
- C-H: C=N[CH]C + [H], 3.680
- C-H: [CH]=NCC + [H], 4.200
- C-H: [CH2]CN=C + [H], 4.431